Conformers of CO[C@]1(O)[C@@H](CO)CO[C@@H]1NOC#N, calculated (gas phase, atoms numbered as in the SMILES, hydrogens last, ±0.004 eV):

conformer,shape,ΔE (eV)
1,C1-O2-C3-O4 -50°; O2-C3-O4-H18 -91°; C3-C5-C6-O7 61°; C5-C6-O7-H22 -174°; O9-C10-N11-O12 -61°; hydrogen bond O4-H···O7 1.85 Å,0.000
2,C1-O2-C3-O4 -42°; O2-C3-O4-H18 -92°; C3-C5-C6-O7 61°; C5-C6-O7-H22 -173°; O9-C10-N11-O12 156°; hydrogen bond O4-H···O7 1.87 Å,0.047
3,C1-O2-C3-O4 -52°; O2-C3-O4-H18 -89°; C3-C5-C6-O7 61°; C5-C6-O7-H22 -174°; O9-C10-N11-O12 59°; hydrogen bond O4-H···O7 1.86 Å,0.099
4,C1-O2-C3-O4 63°; O2-C3-O4-H18 61°; C3-C5-C6-O7 178°; C5-C6-O7-H22 179°; O9-C10-N11-O12 65°,0.123
5,C1-O2-C3-O4 63°; O2-C3-O4-H18 63°; C3-C5-C6-O7 -75°; C5-C6-O7-H22 61°; O9-C10-N11-O12 -180°; hydrogen bond O7-H···O4 2.04 Å,0.138